# Computed reaction enthalpies from bond strengths (gas phase, 298.15 K, bond dissociation enthalpies in kJ/mol, ±2 kJ/mol)

NCC1CN(Br)CCO1 + O (water) -> NCC1CN(O)CCO1 + Br (hydrogen bromide)
Broken: N-Br in NCC1CN(Br)CCO1 200.7, O-H in O (water) 496.4
Formed: N-O in NCC1CN(O)CCO1 262.6, Br-H in Br (hydrogen bromide) 364.7
ΔH = 697.1 - 627.3 = 69.8 kJ/mol

NCC1CN(C2CC2)CCO1 + ClCl (chlorine) -> NCl + ClCC1CN(C2CC2)CCO1
Broken: N-C in NCC1CN(C2CC2)CCO1 364.7, Cl-Cl in ClCl (chlorine) 242.0
Formed: N-Cl in NCl 256.4, C-Cl in ClCC1CN(C2CC2)CCO1 352.1
ΔH = 606.7 - 608.5 = -1.8 kJ/mol

NCC1CN(F)CCO1 + Cl (hydrogen chloride) -> NCC1CN(F)CC(Cl)O1 + [H][H] (hydrogen)
Broken: C-H in NCC1CN(F)CCO1 411.0, Cl-H in Cl (hydrogen chloride) 431.1
Formed: C-Cl in NCC1CN(F)CC(Cl)O1 348.6, H-H in [H][H] (hydrogen) 435.4
ΔH = 842.1 - 784.0 = 58.1 kJ/mol

NCC1CN(N)CCO1 + O (water) -> NCO + NN1CCOCC1
Broken: C-C in NCC1CN(N)CCO1 344.4, O-H in O (water) 496.4
Formed: C-O in NCO 386.6, C-H in NN1CCOCC1 405.4
ΔH = 840.8 - 792.0 = 48.8 kJ/mol